**Calculated conformers of C1CN[C@H](C[C@H]2CCC[C@]34NCCC[C@@H]3CNC[C@@H]4N2)C1 (isolated molecules, atoms numbered as in the SMILES, hydrogens last, from a machine-learned potential, ±0.1 kcal/mol)**

{"conformer": "1", "shape": "N3-C4-C5-C6 65°; C4-C5-C6-C7 163°; hydrogen bond N20-H···N3 2.12 Å", "relative_energy_kcal_per_mol": 0.00}
{"conformer": "2", "shape": "N3-C4-C5-C6 -179°; C4-C5-C6-C7 176°", "relative_energy_kcal_per_mol": 1.91}
{"conformer": "3", "shape": "N3-C4-C5-C6 54°; C4-C5-C6-C7 57°", "relative_energy_kcal_per_mol": 2.05}
{"conformer": "4", "shape": "N3-C4-C5-C6 -38°; C4-C5-C6-C7 -178°", "relative_energy_kcal_per_mol": 2.84}
{"conformer": "5", "shape": "N3-C4-C5-C6 58°; C4-C5-C6-C7 158°; hydrogen bond N3-H···N20 2.12 Å", "relative_energy_kcal_per_mol": 3.20}